Conformers (computed, isolated molecules, atoms numbered as in the SMILES, hydrogens last, ±0.1 kcal/mol)

**CC(=O)c1cncc(C(=O)O)c1**

conformer: shape, energy above the lowest (kcal/mol)
1: C1-C2-C4-C5 180°; C7-C8-C9-O10 180°; C8-C9-O11-H18 180°, 0.00
2: C1-C2-C4-C5 0°; C7-C8-C9-O10 0°; C8-C9-O11-H18 -180°, 0.04
3: C1-C2-C4-C5 0°; C7-C8-C9-O10 -179°; C8-C9-O11-H18 -180°, 0.22
4: C1-C2-C4-C5 -180°; C7-C8-C9-O10 -1°; C8-C9-O11-H18 180°, 0.45
5: C1-C2-C4-C5 0°; C7-C8-C9-O10 15°; C8-C9-O11-H18 4°, 6.08

**C(=C/C1CCC1)/c1cccc(-c2ccccc2)c1**

1: C1-C2-C3-C4 147°; C2-C1-C7-C8 -143°; C10-C11-C12-C13 -141°, 0.00
2: C1-C2-C3-C4 -113°; C2-C1-C7-C8 -140°; C10-C11-C12-C13 -141°, 0.05
3: C1-C2-C3-C4 -114°; C2-C1-C7-C8 42°; C10-C11-C12-C13 -141°, 0.34
4: C1-C2-C3-C4 -145°; C2-C1-C7-C8 -39°; C10-C11-C12-C13 -141°, 0.36
5: C1-C2-C3-C4 114°; C2-C1-C7-C8 -42°; C10-C11-C12-C13 -142°, 0.39

**CS(=O)(=O)[C@H](CCCO)Oc1cn[nH]n1**

1: C1-S2-C5-C6 -75°; S2-C5-C6-C7 180°; C5-C6-C7-C8 -77°; C6-C7-C8-O9 57°; C7-C8-O9-H26 52°; hydrogen bond O9-H···N15 2.11 Å, 0.00
2: C1-S2-C5-C6 173°; S2-C5-C6-C7 171°; C5-C6-C7-C8 178°; C6-C7-C8-O9 -63°; C7-C8-O9-H26 177°, 0.18
3: C1-S2-C5-C6 173°; S2-C5-C6-C7 173°; C5-C6-C7-C8 178°; C6-C7-C8-O9 -178°; C7-C8-O9-H26 -65°, 0.53
4: C1-S2-C5-C6 162°; S2-C5-C6-C7 63°; C5-C6-C7-C8 171°; C6-C7-C8-O9 -62°; C7-C8-O9-H26 -70°, 0.75
5: C1-S2-C5-C6 -116°; S2-C5-C6-C7 71°; C5-C6-C7-C8 66°; C6-C7-C8-O9 -72°; C7-C8-O9-H26 -178°, 1.09

**CS(=O)(=O)[C@H]1CC(=O)N(C=O)C1**

1: C1-S2-C5-C6 -60°; C7-N9-C10-O11 -179°, 0.00
2: C1-S2-C5-C6 -178°; C7-N9-C10-O11 178°, 0.04
3: C1-S2-C5-C6 67°; C7-N9-C10-O11 178°, 0.19
4: C1-S2-C5-C6 178°; C7-N9-C10-O11 180°, 0.54
5: C1-S2-C5-C6 70°; C7-N9-C10-O11 -178°, 0.78

**N[C@H]1CC[C@H](O)[C@@H](C(F)(F)F)C1**

1: H13-N1-C2-C3 59°; C4-C5-O6-H21 -179°; C5-C7-C8-F9 61°; N1 on C2 equatorial; O6 on C5 equatorial; C8 on C7 equatorial, 0.00
2: H13-N1-C2-C3 -63°; C4-C5-O6-H21 -179°; C5-C7-C8-F9 -178°; N1 on C2 equatorial; O6 on C5 equatorial; C8 on C7 equatorial, 0.33
3: H13-N1-C2-C3 179°; C4-C5-O6-H21 56°; C5-C7-C8-F9 172°; N1 on C2 equatorial; O6 on C5 equatorial; C8 on C7 equatorial, 2.18
4: H13-N1-C2-C3 -63°; C4-C5-O6-H21 -62°; C5-C7-C8-F9 171°; N1 on C2 equatorial; O6 on C5 equatorial; C8 on C7 equatorial, 2.33
5: H13-N1-C2-C3 67°; C4-C5-O6-H21 178°; C5-C7-C8-F9 -172°, 4.02

**N[C@H]1CC[C@@H](O)[C@@H](C(F)(F)F)C1**

1: H13-N1-C2-C3 -178°; C4-C5-O6-H21 -179°; C5-C7-C8-F9 -176°; N1 on C2 equatorial; O6 on C5 axial; C8 on C7 equatorial, 0.00
2: H13-N1-C2-C3 58°; C4-C5-O6-H21 179°; C5-C7-C8-F9 -57°; N1 on C2 equatorial; O6 on C5 axial; C8 on C7 equatorial, 0.13
3: H13-N1-C2-C3 179°; C4-C5-O6-H21 -64°; C5-C7-C8-F9 -47°; N1 on C2 equatorial; O6 on C5 axial; C8 on C7 equatorial, 1.52
4: H13-N1-C2-C3 60°; C4-C5-O6-H21 -63°; C5-C7-C8-F9 75°; N1 on C2 equatorial; O6 on C5 axial; C8 on C7 equatorial, 1.72
5: H13-N1-C2-C3 179°; C4-C5-O6-H21 59°; C5-C7-C8-F9 -166°; N1 on C2 equatorial; O6 on C5 axial; C8 on C7 equatorial, 2.41